Heats of reaction, computed (gas phase, 298.15 K, ±0.8 kcal/mol)

reaction: heat of reaction (kcal/mol); Gibbs energy of reaction (kcal/mol)
N#Cc1ccc(C2COC(=O)C2F)cc1 + chlorine (ClCl) -> N#Cc1ccc(C2(Cl)COC(=O)C2F)cc1 + hydrogen chloride (Cl): -26.4; -25.4
N#Cc1ccc(C2COC(=O)C2F)cc1 + chlorine (ClCl) -> N#Cc1ccc(C2COC(=O)C2F)cc1Cl + hydrogen chloride (Cl): -26.9; -26.2
N#Cc1ccc(C2COC(=O)C2F)cc1 + methane (C) -> hydrogen cyanide (C#N) + Cc1ccc(C2COC(=O)C2F)cc1: 7.5; 6.4
N#Cc1ccc(C2COC(=O)C2F)cc1 + water (O) -> NC(=O)c1ccc(C2COC(=O)C2F)cc1: -18.3; -6.8
N#Cc1ccc(C2COC(=O)C2[N+](=O)[O-])cc1 + water (O) -> NC(=O)c1ccc(C2COC(=O)C2[N+](=O)[O-])cc1: -18.7; -7.2
N#Cc1ccc(C2COC(=O)C2[N+](=O)[O-])cc1 + nitric acid (O[N+](=O)[O-]) -> N#Cc1ccc(C2COC(=O)C2[N+](=O)[O-])c([N+](=O)[O-])c1 + water (O): -24.1; -22.0
N#Cc1ccc(C2COC(=O)C2[N+](=O)[O-])cc1 + chlorine (ClCl) -> N#Cc1ccc(C2COC(=O)C2[N+](=O)[O-])c(Cl)c1 + hydrogen chloride (Cl): -27.8; -26.7
N#Cc1ccc(C2COC(=O)C2[N+](=O)[O-])cc1 + methane (C) -> hydrogen cyanide (C#N) + Cc1ccc(C2COC(=O)C2[N+](=O)[O-])cc1: 6.9; 5.8
NC(=O)C1C(=O)OCC1O -> NC(=O)C1C(=O)COC1=O + hydrogen ([H][H]): 24.3; 14.4
NC(=O)C1C(=O)OCC1O + chlorine (ClCl) -> NC(=O)C1C(=O)OCC1(O)Cl + hydrogen chloride (Cl): -31.4; -30.7
NC(=O)C1C(=O)OCC1O + water (O) -> ammonia (N) + O=C(O)C1C(=O)OCC1O: 5.0; 5.2
NC(=O)C1C(=O)OCC1O -> NC(=O)C1=CCOC1=O + water (O): 7.3; -4.7
NC(=O)C1COC(=O)C1 + chlorine (ClCl) -> NC(=O)C1COC(=O)C1Cl + hydrogen chloride (Cl): -25.9; -25.0
NC(=O)C1COC(=O)C1 + water (O) -> ammonia (N) + O=C1CC(C(=O)O)CO1: 1.7; 2.0
NC(=O)C1COC(=O)C1 + methane (C) -> CC1COC(=O)C1 + formamide (NC=O): 7.1; 5.1
NC(=O)C1COC(=O)C1 + chlorine (ClCl) -> NC(=O)C1(Cl)COC(=O)C1 + hydrogen chloride (Cl): -29.5; -28.3